Calculated reaction energies (isolated molecules, 298.15 K, machine-learned potential, ±3 kJ/mol)

reaction: type | heat of reaction (kJ/mol) | Gibbs energy of reaction (kJ/mol)
CN(C)c1ccnnn1 + chlorine (ClCl) ⇌ CN(CCl)c1ccnnn1 + hydrogen chloride (Cl): chlorination of a saturated carbon | -129.7 | -124.7